# Geometry, computed (isolated molecules, Å, at the energy minimum)

23
C9H10N2O2
C -2.11 -0.69 -2.79
C -0.81 -0.36 -3.14
C -2.41 -1.02 -1.48
H -3.42 -1.28 -1.20
H 1.21 -0.11 -2.46
N 1.82 1.82 3.00
H 1.96 -0.65 -0.27
C -1.41 -1.03 -0.51
H -0.52 1.35 2.38
N -0.10 0.44 2.20
C 0.98 -0.66 0.20
H -2.89 -0.70 -3.54
C 1.31 0.53 2.48
O 1.13 2.82 2.82
H -0.57 -0.11 -4.17
C -0.09 -0.70 -0.86
H 0.92 -1.56 0.83
H 1.82 -0.29 2.94
C 0.19 -0.36 -2.18
C 0.83 0.55 1.08
O 2.90 1.79 3.56
H 0.89 1.51 0.59
H -1.64 -1.28 0.51
SMILES: O=[N+]([O-])[C@H]1N[C@@H]1Cc1ccccc1

31
C10H19OP
H -1.85 -3.71 -1.37
C 1.81 0.50 -0.51
H -1.63 -0.12 -0.20
H 0.25 2.49 2.56
H -0.59 0.29 3.38
H -0.82 -2.12 -3.38
H -1.17 -1.49 1.76
C -0.72 -1.28 -2.70
C -0.59 -0.41 -0.02
C -0.66 0.53 2.32
C 0.36 1.59 1.95
H 0.54 -1.13 1.68
H 3.19 1.90 0.45
H 2.12 0.04 -1.45
H 0.07 -0.63 -3.09
H -0.02 1.10 -1.43
P -0.25 -1.92 -1.04
C 0.30 0.76 -0.45
C 0.25 1.97 0.48
H -1.67 0.91 2.15
C -1.79 -2.87 -0.69
H 2.12 -0.17 0.29
H 1.37 1.21 2.14
H -0.65 2.56 0.32
H -1.66 -0.73 -2.68
C 2.42 1.90 -0.32
H -2.69 -2.25 -0.81
C -0.45 -0.72 1.48
H 2.84 2.29 -1.24
O 1.35 2.77 0.06
H -1.77 -3.26 0.33
SMILES: CP(C)[C@H]1CCC[C@H]2OCC[C@H]21

31
C10H19OP
H -0.05 2.16 0.96
C -1.51 -0.84 -2.71
H 2.42 -1.48 -1.32
H 2.40 -0.41 2.46
C 2.80 0.43 1.89
C -0.43 0.14 -0.83
H -1.86 -1.84 -2.99
C -0.24 1.17 1.40
C -0.18 -0.88 -1.94
H -1.91 0.06 2.15
H 0.28 -0.88 0.93
H 0.26 1.15 2.37
H -0.01 -1.87 -1.51
H -2.00 -1.09 -0.04
H 2.55 1.36 2.40
H -0.36 1.14 -1.26
H -2.46 1.90 -0.23
H 3.85 -1.22 -0.32
H 2.40 -1.99 0.38
H -2.12 1.79 2.24
C 2.76 -1.22 -0.32
C -1.91 -0.12 -0.56
H 0.66 -0.63 -2.58
H 3.88 0.35 1.86
H -1.44 -0.23 -3.61
C -2.52 0.95 0.29
O -2.48 -0.22 -1.85
P 2.17 0.45 0.16
C -1.74 0.99 1.61
C 0.37 0.11 0.46
H -3.58 0.74 0.48
SMILES: CP(C)[C@H]1CCC[C@H]2OCC[C@@H]21

31
C10H19OP
H 1.29 0.15 -0.31
H -2.16 -0.00 -3.41
H -0.00 2.26 -0.57
H -2.05 1.23 -2.15
H -0.14 0.81 3.48
C -1.87 0.18 -2.38
C 0.20 0.11 -0.39
C -0.48 0.67 2.45
H 1.17 1.75 1.59
C -0.35 1.46 0.09
H 1.77 1.05 -2.85
C -0.29 -1.04 0.51
C -0.10 -0.73 2.00
H 2.64 -1.60 0.84
H -1.57 0.73 2.46
H -1.44 1.45 0.04
C 1.75 -1.97 1.36
C 0.70 1.10 -3.02
C 0.08 1.74 1.53
H -0.67 -1.47 2.58
H 2.03 -2.84 1.95
H -1.34 -1.26 0.30
H 0.32 2.07 -2.69
H 0.05 -3.16 0.73
O 1.29 -0.92 2.22
C 0.60 -2.28 0.40
H -0.28 2.72 1.84
H -2.51 -0.44 -1.75
P -0.11 -0.32 -2.17
H 0.94 -2.46 -0.62
H 0.53 1.00 -4.09
SMILES: CP(C)[C@H]1CCC[C@@H]2OCC[C@H]12

41
C17H20N2O2
H 0.89 1.67 0.14
H -2.90 -1.67 1.22
C -1.02 -3.34 2.29
O -1.34 2.41 0.53
H -1.05 -2.58 -1.07
H -2.04 -3.75 2.33
C 2.08 2.01 -3.01
H 1.58 -2.60 2.86
H -2.33 2.17 2.26
H -3.38 2.20 0.82
C -1.38 2.90 -0.71
H -0.98 3.45 -3.27
H -0.45 -4.04 -0.29
C 0.52 -1.85 1.03
H -1.72 -0.71 2.12
C 1.00 2.65 -3.60
H 4.19 1.35 -1.50
H -2.68 3.71 1.43
H 0.49 -0.63 -0.84
C -0.12 2.94 -2.84
N 3.37 0.06 -0.21
N 2.63 -1.31 1.52
C 2.05 1.62 -1.67
C 2.33 -0.65 0.36
C -0.15 2.59 -1.49
C 1.02 -0.97 0.03
C -2.52 2.64 1.31
H 2.97 1.79 -3.60
C 1.55 -2.03 1.95
H 1.04 2.93 -4.64
C 0.93 1.94 -0.91
H -0.85 -2.81 3.23
H -2.16 -3.62 -0.17
C 3.25 0.97 -1.10
H -1.79 -0.59 0.36
H -0.33 -4.18 2.24
C -0.87 -2.42 1.09
H 3.53 -1.27 1.95
C -1.15 -3.21 -0.19
C -1.88 -1.28 1.20
O -2.33 3.52 -1.15
SMILES: COC(=O)c1cccc(/C=N\c2cc(C(C)(C)C)c[nH]2)c1